# Proton affinities, calculated (isolated molecules, 298.15 K, from a machine-learned potential, ±2 kJ/mol)

## Oc1cnc(Cc2ccccc2)nc1

ion formed: atom | proton affinity (kJ/mol)
Oc1cnc(Cc2ccccc2)[nH+]c1: N | 938
[OH2+]c1cnc(Cc2ccccc2)nc1: O | 702

## ON=Cc1ccc(Cl)cc1

O[NH+]=Cc1ccc(Cl)cc1: N | 862
[OH2+]N=Cc1ccc(Cl)cc1: O | 752

## COC(=O)C=C(C)C(F)F

COC(=[OH+])C=C(C)C(F)F: O | 836
C[OH+]C(=O)C=C(C)C(F)F: O | 748

## C=CC(C=O)c1ccc([N+](=O)[O-])cc1

C=CC(C=[OH+])c1ccc([N+](=O)[O-])cc1: O | 788

## CC(=O)CC(CO)CC=O

CC(=O)CC(C[OH2+])CC=O: O | 910
CC(=[OH+])CC(CO)CC=O: O | 905

## C=Cc1cnccc1OC

C=Cc1c[nH+]ccc1OC: N | 969
C=Cc1cnccc1[OH+]C: O | 769